## Conformers of N#C[C@H]1CN[C@H](O)C[C@H]1Sc1nnno1 (computed, isolated molecules, atoms numbered as in the SMILES, hydrogens last, ±0.1 kcal/mol)

conformer	shape	energy above the lowest (kcal/mol)
1	N5-C6-O7-H21 48°; C8-C9-S10-C11 -164°; C9-S10-C11-N12 -1°; C2 on C3 axial; O7 on C6 axial; S10 on C9 equatorial	0.00
2	N5-C6-O7-H21 68°; C8-C9-S10-C11 -164°; C9-S10-C11-N12 -1°; C2 on C3 axial; O7 on C6 axial; S10 on C9 equatorial	1.13
3	N5-C6-O7-H21 169°; C8-C9-S10-C11 -164°; C9-S10-C11-N12 0°; C2 on C3 axial; O7 on C6 axial; S10 on C9 equatorial	1.70
4	N5-C6-O7-H21 50°; C8-C9-S10-C11 -77°; C9-S10-C11-N12 176°; C2 on C3 axial; O7 on C6 axial; S10 on C9 equatorial	3.58
5	N5-C6-O7-H21 56°; C8-C9-S10-C11 -79°; C9-S10-C11-N12 -2°; C2 on C3 equatorial; O7 on C6 equatorial; S10 on C9 axial	4.59